Computed reaction enthalpies from bond strengths (isolated molecules, 298.15 K, bond dissociation enthalpies in kJ/mol, ±2 kJ/mol):

C=CCc1ccncn1 + Cl (hydrogen chloride) → C=CC(Cl)c1ccncn1 + [H][H] (hydrogen); broken C-H in C=CCc1ccncn1 327, Cl-H in Cl (hydrogen chloride) 431; formed C-Cl in C=CC(Cl)c1ccncn1 254, H-H in [H][H] (hydrogen) 435; ΔH 758 - 689 = 69 kJ/mol

Nc1ccc(C(=O)CCC=O)cc1 + CCl (chloromethane) → CCCC=O + Nc1ccc(C(=O)Cl)cc1; broken C-C in Nc1ccc(C(=O)CCC=O)cc1 354, C-Cl in CCl (chloromethane) 350; formed C-C in CCCC=O 374, C-Cl in Nc1ccc(C(=O)Cl)cc1 353; ΔH 704 - 727 = -23 kJ/mol